Conformers (computed, gas phase, atoms numbered as in the SMILES, hydrogens last, from a machine-learned potential, ±0.4 kJ/mol)

CC(C)/C(O)=C\C(=O)CCC(=O)O

conformer	shape	relative energy (kJ/mol)
1	C1-C2-C4-O5 35°; C2-C4-O5-H21 176°; C4-C6-C7-O8 -6°; C6-C7-C9-C10 173°; C7-C9-C10-C11 -67°	0.00
2	C1-C2-C4-O5 90°; C2-C4-O5-H21 7°; C4-C6-C7-O8 8°; C6-C7-C9-C10 180°; C7-C9-C10-C11 -180°	6.34
3	C1-C2-C4-O5 -68°; C2-C4-O5-H21 -2°; C4-C6-C7-O8 -6°; C6-C7-C9-C10 -180°; C7-C9-C10-C11 61°	9.59
4	C1-C2-C4-O5 64°; C2-C4-O5-H21 1°; C4-C6-C7-O8 1°; C6-C7-C9-C10 179°; C7-C9-C10-C11 -61°	9.70
5	C1-C2-C4-O5 -86°; C2-C4-O5-H21 177°; C4-C6-C7-O8 -9°; C6-C7-C9-C10 -95°; C7-C9-C10-C11 -180°	10.30

CC(C)/C(O)=C\C(=O)CCO

conformer	shape	relative energy (kJ/mol)
1	C1-C2-C4-O5 55°; C2-C4-O5-H19 179°; C4-C6-C7-O8 -6°; C6-C7-C9-C10 -176°; C7-C9-C10-O11 -64°; hydrogen bond O11-H···O8 2.12 Å	0.00
2	C1-C2-C4-O5 -90°; C2-C4-O5-H19 -7°; C4-C6-C7-O8 -8°; C6-C7-C9-C10 175°; C7-C9-C10-O11 63°; hydrogen bond O11-H···O8 2.11 Å	2.13
3	C1-C2-C4-O5 -85°; C2-C4-O5-H19 176°; C4-C6-C7-O8 -13°; C6-C7-C9-C10 110°; C7-C9-C10-O11 -68°	13.13
4	C1-C2-C4-O5 -56°; C2-C4-O5-H19 -179°; C4-C6-C7-O8 5°; C6-C7-C9-C10 179°; C7-C9-C10-O11 -177°	15.08
5	C1-C2-C4-O5 -89°; C2-C4-O5-H19 -7°; C4-C6-C7-O8 -8°; C6-C7-C9-C10 -177°; C7-C9-C10-O11 180°	15.12

CC(C)/C(O)=C\C(=O)CCl

conformer	shape	relative energy (kJ/mol)
1	C1-C2-C4-O5 -84°; C2-C4-O5-H18 177°; C4-C6-C7-O8 -9°; C6-C7-C9-Cl10 -33°	0.00
2	C1-C2-C4-O5 69°; C2-C4-O5-H18 -178°; C4-C6-C7-O8 4°; C6-C7-C9-Cl10 -45°	0.66
3	C1-C2-C4-O5 35°; C2-C4-O5-H18 -6°; C4-C6-C7-O8 -9°; C6-C7-C9-Cl10 -45°	3.90
4	C1-C2-C4-O5 92°; C2-C4-O5-H18 6°; C4-C6-C7-O8 4°; C6-C7-C9-Cl10 -55°	4.35
5	C1-C2-C4-O5 -118°; C2-C4-O5-H18 180°; C4-C6-C7-O8 2°; C6-C7-C9-Cl10 47°	9.87

CC(C)/C(O)=C/C(=O)CP(C)C

conformer	shape	relative energy (kJ/mol)
1	C1-C2-C4-O5 60°; C2-C4-O5-H20 -180°; C4-C6-C7-O8 0°; C6-C7-C9-P10 -95°; C7-C9-P10-C11 51°; hydrogen bond O5-H···O8 1.63 Å	0.00
2	C1-C2-C4-O5 62°; C2-C4-O5-H20 180°; C4-C6-C7-O8 0°; C6-C7-C9-P10 -92°; C7-C9-P10-C11 52°; hydrogen bond O5-H···O8 1.63 Å	0.03
3	C1-C2-C4-O5 -63°; C2-C4-O5-H20 179°; C4-C6-C7-O8 0°; C6-C7-C9-P10 -94°; C7-C9-P10-C11 49°; hydrogen bond O5-H···O8 1.63 Å	0.94
4	C1-C2-C4-O5 -169°; C2-C4-O5-H20 -179°; C4-C6-C7-O8 0°; C6-C7-C9-P10 -95°; C7-C9-P10-C11 46°; hydrogen bond O5-H···O8 1.63 Å	1.05
5	C1-C2-C4-O5 63°; C2-C4-O5-H20 180°; C4-C6-C7-O8 1°; C6-C7-C9-P10 -75°; C7-C9-P10-C11 -68°; hydrogen bond O5-H···O8 1.64 Å	1.96

CC(C)/C(O)=C\C(=O)CP(C)C

conformer	shape	relative energy (kJ/mol)
1	C1-C2-C4-O5 83°; C2-C4-O5-H20 -176°; C4-C6-C7-O8 10°; C6-C7-C9-P10 -73°; C7-C9-P10-C11 -168°	0.00
2	C1-C2-C4-O5 -80°; C2-C4-O5-H20 177°; C4-C6-C7-O8 -12°; C6-C7-C9-P10 -98°; C7-C9-P10-C11 -61°	0.48
3	C1-C2-C4-O5 34°; C2-C4-O5-H20 -7°; C4-C6-C7-O8 -6°; C6-C7-C9-P10 -75°; C7-C9-P10-C11 -170°	4.76
4	C1-C2-C4-O5 58°; C2-C4-O5-H20 -2°; C4-C6-C7-O8 2°; C6-C7-C9-P10 -78°; C7-C9-P10-C11 -172°	5.85

CC(C)/C(O)=C/C(=O)C[S@](C)=O

conformer	shape	relative energy (kJ/mol)
1	C1-C2-C4-O5 -60°; C2-C4-O5-H20 -179°; C4-C6-C7-O8 0°; C6-C7-C9-S10 71°; C7-C9-S10-C11 47°; hydrogen bond O5-H···O8 1.64 Å	0.00
2	C1-C2-C4-O5 -169°; C2-C4-O5-H20 -178°; C4-C6-C7-O8 1°; C6-C7-C9-S10 69°; C7-C9-S10-C11 48°; hydrogen bond O5-H···O8 1.65 Å	0.39
3	C1-C2-C4-O5 171°; C2-C4-O5-H20 180°; C4-C6-C7-O8 0°; C6-C7-C9-S10 70°; C7-C9-S10-C11 47°; hydrogen bond O5-H···O8 1.65 Å	0.54
4	C1-C2-C4-O5 -60°; C2-C4-O5-H20 -180°; C4-C6-C7-O8 1°; C6-C7-C9-S10 -95°; C7-C9-S10-C11 -77°; hydrogen bond O5-H···O8 1.64 Å	4.14
5	C1-C2-C4-O5 60°; C2-C4-O5-H20 179°; C4-C6-C7-O8 0°; C6-C7-C9-S10 -66°; C7-C9-S10-C11 -173°; hydrogen bond O5-H···O8 1.65 Å	5.22